A relaxed molecule: computed positions (Å); atoms in no particular order

Positions:
H1 1.99 0.31 0.44
C2 -0.68 -0.92 -2.10
H3 -0.91 -4.29 -1.81
C4 0.08 0.80 -0.48
H5 0.60 3.75 1.72
O6 0.00 0.40 2.55
C7 -0.21 -2.96 -0.28
H8 0.43 -1.42 1.07
H9 -0.84 -0.13 -2.83
C10 -0.71 -3.26 -1.54
O11 2.11 1.69 2.77
C12 -0.05 2.95 2.06
H13 -0.36 3.12 3.09
C14 -0.18 -0.61 -0.84
S15 0.87 1.45 2.10
C16 1.27 1.13 0.38
C17 0.07 -1.65 0.07
H18 -0.04 -3.75 0.44
H19 1.77 2.02 0.02
H20 -1.31 -2.47 -3.45
H21 -1.41 1.47 -1.44
N22 -0.62 1.79 -0.89
H23 -0.91 2.83 1.40
C24 -0.94 -2.24 -2.46

Bonds of each atom but hydrogen, with their lengths:
C2: H9 1.09, C14 1.39, C24 1.39
C4: C14 1.48, C16 1.50, N22 1.28
O6: S15 1.44
C7: C10 1.39, C17 1.38, H18 1.08
C10: H3 1.08, C7 1.39, C24 1.39
O11: S15 1.43
C12: H5 1.09, H13 1.09, S15 1.76, H23 1.09
C14: C2 1.39, C4 1.48, C17 1.40
S15: O6 1.44, O11 1.43, C12 1.76, C16 1.79
C16: H1 1.09, C4 1.50, S15 1.79, H19 1.08
C17: C7 1.38, H8 1.09, C14 1.40
N22: C4 1.28, H21 1.01
C24: C2 1.39, C10 1.39, H20 1.08

Double bonds: C4=N22, O6=S15, O11=S15
Aromatic bonds: C2:C14, C2:C24, C7:C10, C7:C17, C10:C24, C14:C17

SMILES: CS(=O)(=O)CC(=N)c1ccccc1

Atoms in the order of the SMILES: C12, S15, O11, O6, C16, C4, N22, C14, C17, C7, C10, C24, C2